A relaxed molecule: computed positions (Å); atoms in no particular order

H1: at (0.538, -1.656, -0.439)
C2: at (-3.515, -2.205, -3.236)
H3: at (-3.347, 0.393, -1.067)
H4: at (1.532, 0.688, 3.509)
C5: at (0.810, -0.190, 1.141)
C6: at (-1.648, -0.717, -1.758)
C7: at (-1.235, -1.773, -2.575)
C8: at (2.946, 2.098, 3.038)
H9: at (-1.138, 0.900, -0.406)
H10: at (2.307, 1.258, 0.702)
H11: at (-1.818, -3.322, -3.933)
C12: at (-0.694, 0.079, -0.952)
H13: at (2.225, 2.300, 5.069)
H14: at (-4.231, -2.778, -3.806)
C15: at (-3.937, -1.157, -2.429)
C16: at (1.721, 0.738, 1.444)
C17: at (0.470, -0.592, -0.240)
H18: at (-0.185, -2.024, -2.646)
C19: at (-2.159, -2.510, -3.305)
C20: at (-3.011, -0.422, -1.696)
C21: at (0.727, 0.305, -1.406)
C22: at (3.159, 2.341, 4.511)
H23: at (3.829, 1.578, 4.907)
O24: at (3.561, 2.688, 2.172)
H25: at (-4.988, -0.908, -2.368)
H26: at (0.268, -0.685, 1.940)
H27: at (1.023, -0.150, -2.339)
H28: at (3.623, 3.312, 4.641)
N29: at (2.016, 1.133, 2.749)
H30: at (1.153, 1.280, -1.221)

Bonds of each atom but hydrogen, with their lengths:
C2: H14 1.080, C15 1.388, C19 1.392
C5: C16 1.335, C17 1.478, H26 1.085
C6: C7 1.398, C12 1.481, C20 1.396
C7: C6 1.398, H18 1.082, C19 1.389
C8: C22 1.508, O24 1.215, N29 1.371
C12: C6 1.481, H9 1.081, C17 1.521, C21 1.509
C15: C2 1.388, C20 1.391, H25 1.082
C16: C5 1.335, H10 1.079, N29 1.395
C17: H1 1.085, C5 1.478, C12 1.521, C21 1.493
C19: C2 1.392, C7 1.389, H11 1.082
C20: H3 1.083, C6 1.396, C15 1.391
C21: C12 1.509, C17 1.493, H27 1.079, H30 1.080
C22: C8 1.508, H13 1.089, H23 1.090, H28 1.084
O24: C8 1.215
N29: H4 1.005, C8 1.371, C16 1.395

Double bonds: C5=C16, C8=O24
Aromatic bonds: C2:C15, C2:C19, C6:C7, C6:C20, C7:C19, C15:C20

SMILES: CC(=O)N/C=C/[C@@H]1C[C@H]1c1ccccc1

Atoms in the order of the SMILES: C22, C8, O24, N29, C16, C5, C17, C21, C12, C6, C20, C15, C2, C19, C7